**Fish of single atoms of O, O15, calculated**

Start (Å):
O 3.64 0.07 -0.02
O 2.49 0.61 0.08
O 1.30 1.00 -0.10
O 0.15 1.75 -0.08
O -0.89 1.09 -0.11
O -1.77 0.18 -0.01
O -2.76 -0.67 0.06
O -3.80 -1.29 -0.10
O -3.67 -0.00 -0.05
O -3.62 1.28 0.01
O -2.72 0.54 -0.03
O -0.77 -1.16 0.03
O 0.26 -1.74 0.03
O 1.38 -1.24 -0.05
O 2.48 -0.67 0.05

Relaxed: 5 O3
Energy released: 7875 kJ/mol, ±2%

Heated to 2200 K, 1.5 ps at each temperature: 4 O3, O2 and O

---

**Ladder of single atoms of H and N, H8N8**

Start (Å):
H (0.08, 0.94, 0.05); N (-0.01, 2.10, -0.01); H (0.02, 3.02, 0.01); N (-0.03, 3.96, -0.03); H (-0.03, 4.98, -0.01); N (0.02, 5.93, -0.08); H (2.15, -0.01, -0.07); N (2.06, 0.88, 0.12); H (2.13, 2.04, -0.02); N (2.06, 3.00, 0.06); H (2.10, 3.98, -0.02); N (2.03, 4.91, 0.13); H (2.06, 6.01, 0.04); N (1.05, 1.16, -0.00); H (0.94, 3.13, 0.01); N (1.07, 5.03, -0.02)

Relaxed: H3N4, H3N3 and H2N
Energy released: 3503 kJ/mol, ±2%

Heated to 2200 K, 1.5 ps at each temperature: H4N3, H3N3, N2 (nitrogen) and H

---

**Star of single atoms of C, C21**

Start (Å):
C 0.00 5.20 -0.01
C -0.45 3.61 0.01
C -0.95 2.23 0.08
C -1.40 0.86 -0.02
C -1.83 -0.61 -0.14
C -2.29 -1.71 0.06
C -2.61 -3.29 -0.04
C -1.25 -2.81 0.02
C -0.18 -2.09 -0.09
C 0.95 -1.21 -0.03
C 2.13 -0.29 -0.07
C 3.40 0.54 0.06
C 4.56 1.32 -0.08
C 2.09 1.68 -0.08
C 0.73 1.48 -0.15
C -2.14 1.62 0.03
C -3.71 1.62 0.10
C -3.30 0.51 0.06
C 1.38 -2.89 -0.05
C 2.45 -3.68 0.01
C 2.17 -1.86 -0.07

Relaxed: C21
Energy released: 3302 kJ/mol, ±2%

Relaxed positions (Å):
C 0.45 4.90 0.01
C -0.05 3.80 0.01
C -0.61 2.49 0.01
C -0.33 -0.02 -0.01
C -1.73 -0.23 -0.00
C -2.16 -1.58 -0.02
C -2.75 -2.89 -0.03
C -1.33 -2.63 -0.04
C 0.08 -2.54 -0.05
C 0.61 -1.19 -0.04
C 2.04 -0.99 -0.05
C 2.45 0.38 -0.03
C 3.03 1.70 -0.02
C 1.62 1.42 -0.01
C 0.19 1.35 0.00
C -1.99 2.21 0.03
C -3.42 2.07 0.05
C -2.49 0.96 0.02
C 1.01 -3.58 -0.08
C 2.26 -3.27 -0.09
C 2.85 -2.12 -0.08

---

**Stick-man of single atoms of Br and K, K12Br6**

Start (Å):
Br 1.74 3.10 0.05
K -1.76 3.11 -0.04
K -3.52 0.05 0.07
K -1.79 -3.20 -0.09
Br 1.89 -3.12 -0.03
K -0.01 -7.23 -0.07
K 0.05 -10.82 -0.05
K 0.02 -14.52 0.02
Br -8.33 -4.32 -0.06
K -5.12 -5.47 0.08
K 5.06 -6.43 -0.04
Br 8.62 -5.96 -0.01
Br -5.93 -24.05 -0.07
Br -4.25 -21.33 0.05
K -2.59 -18.49 -0.03
K 2.61 -18.68 0.04
K 4.36 -21.21 -0.01
K 5.99 -24.03 0.06

Relaxed: K12Br6
Energy released: 1567 kJ/mol, ±2%

Heated to 2200 K, 1.5 ps at each temperature: K8Br4, K3Br2 and K

---

**Stick-man of single atoms of H, O and S, H12S3O4**

Start (Å):
H 1.27 -0.07 -0.01
H 0.70 1.02 0.02
H -0.64 1.05 -0.04
H -1.23 0.01 0.11
H -0.61 -0.95 -0.03
H 0.60 -1.08 -0.15
S 0.10 -2.45 -0.01
S -0.01 -3.59 0.13
S 0.00 -4.88 -0.12
O -2.76 -1.85 -0.01
O -1.71 -2.03 0.04
O 1.72 -2.05 0.01
O 2.90 -1.63 0.03
H -2.00 -8.12 -0.02
H -1.36 -7.17 -0.01
H -0.81 -6.19 -0.02
H 0.78 -6.22 -0.01
H 1.40 -7.12 -0.04
H 2.05 -7.96 0.00

Relaxed: HSO2, HO2, H2S, 4 H2 (hydrogen) and S
Energy released: 1711 kcal/mol, ±2%

Heated to 2200 K, 1.5 ps at each temperature: HO2, HSO, H2S (hydrogen sulfide), 4 H2 (hydrogen) and SO

---

**Wheel of single atoms of B and N, B13N13**

Start (Å):
B (4.24, 1.66, 0.07); N (3.54, 2.99, 0.01); B (2.32, 4.06, 0.06); N (0.81, 4.42, 0.09); B (-0.89, 4.61, 0.07); N (-2.36, 4.08, -0.01); B (-3.54, 3.02, 0.02); N (-4.31, 1.48, 0.07); B (-4.76, 0.02, -0.05); N (-4.28, -1.65, -0.00); B (-3.65, -2.95, -0.04); N (-2.36, -4.03, 0.02); B (-0.85, -4.55, 0.02); N (0.73, -4.53, -0.03); B (2.31, -4.08, 0.05); N (3.49, -2.87, -0.09); B (4.29, -1.69, 0.02); N (-3.21, 0.04, 0.04); B (-1.64, 0.01, -0.03); N (-0.00, 0.02, -0.02); B (1.56, -0.01, 0.00); N (3.18, 0.02, 0.12); B (0.10, -3.18, 0.07); N (-0.13, -1.58, -0.05); B (0.03, 1.64, -0.06); N (0.02, 3.15, 0.02)

Relaxed: B13N13
Energy released: 51.6 eV, ±2%

Relaxed positions (Å):
B 3.10 1.02 1.05
N 3.17 2.29 1.28
B 1.93 2.81 1.04
N 0.74 3.25 0.81
B -1.60 3.31 0.32
N -2.84 3.70 0.32
B -3.49 2.48 0.22
N -3.86 1.25 0.11
B -2.92 0.25 -0.21
N -3.03 -1.14 0.11
B -2.54 -2.27 0.39
N -1.88 -3.48 0.59
B -0.71 -3.50 0.05
N 0.43 -3.20 -0.71
B 1.54 -2.38 -0.11
N 2.48 -2.89 0.84
B 2.84 -1.61 0.91
N -1.58 0.62 -0.82
B -0.61 -0.25 -1.41
N 0.62 0.33 -0.70
B 1.58 -0.56 -0.25
N 2.81 -0.26 0.66
B -0.11 -2.35 -1.71
N -0.59 -1.34 -2.32
B -0.43 1.33 -0.33
N -0.38 2.65 0.25